## Table of single atoms of C, H and S, C16H2S4, calculated

Start (Å):
C -2.71 -1.89 -0.12
C -1.35 -1.82 -0.07
C -0.16 -1.80 0.04
C 1.26 -1.76 0.00
C 2.53 -1.83 -0.06
C 2.80 -0.79 0.05
C 2.70 0.61 -0.02
C 2.77 1.81 -0.04
C 1.43 1.80 0.09
C 0.19 1.83 -0.02
C -1.21 1.80 -0.01
C -2.45 1.85 0.08
C -2.80 0.87 -0.03
C -2.65 -0.51 -0.01
S -2.72 -1.88 -1.30
S -2.67 -1.77 -2.74
H -2.83 1.64 -1.42
H -2.74 1.74 -2.67
C 2.77 -1.79 -1.35
C 2.69 -1.81 -2.77
S 2.83 1.82 -1.45
S 2.62 1.81 -2.76

Relaxed: C16S4 and H2
Energy released: 1578 kcal/mol, ±2%

Relaxed positions (Å):
C (-2.75, -1.93, 0.28); C (-1.70, -2.59, -0.17); C (-0.41, -2.37, -0.61); C (0.71, -2.05, -0.97); C (1.98, -1.56, -1.39); C (2.21, -0.18, -1.20); C (2.32, 1.02, -1.04); C (2.27, 2.41, -0.81); C (1.07, 2.90, -0.28); C (-0.08, 2.93, 0.13); C (-1.33, 2.56, 0.51); C (-2.26, 1.78, 0.69); C (-2.90, 0.59, 0.73); C (-3.07, -0.61, 0.57); S (-3.22, -3.59, -0.31); S (-3.99, -3.59, -2.07); H (-0.83, 0.79, -1.96); H (-1.34, 0.37, -2.30); C (2.91, -2.37, -1.95); C (3.79, -3.14, -2.47); S (3.62, 3.36, -1.17); S (3.27, 5.20, -0.77)